# Vibrations, calculated (gas phase, harmonic)

## C#Cc1cccc(-c2ccco2)c1, C12H8O

Frequencies (harmonic, cm-1): 28, 96, 99, 144, 181, 270, 335, 360, 416, 460, 478, 543, 586, 605, 625, 660, 683, 691, 699, 747, 805, 823, 826, 880, 900, 909, 932, 937, 999, 1013, 1034, 1078, 1109, 1117, 1186, 1188, 1210, 1257, 1300, 1320, 1345, 1408, 1470, 1503, 1544, 1609, 1641, 1655, 2166, 3192, 3199, 3209, 3217, 3260, 3270, 3294, 3462
Zero-point energy: 419 kJ/mol
Entropy at 298.15 K (vibrations below 60 cm^-1 counted as 60): 421.9 J/(mol K)
Rotational constants (GHz): 1.952, 0.464, 0.375

## Nc1noc(C/C=N/O)c1Cl, C5H6ClN3O2

Frequencies (harmonic, cm-1): 11, 49, 110, 165, 175, 231, 258, 301, 325, 337, 391, 404, 489, 509, 554, 600, 637, 700, 736, 794, 870, 942, 962, 1006, 1047, 1106, 1143, 1150, 1223, 1277, 1311, 1355, 1442, 1466, 1511, 1576, 1651, 1688, 1704, 3061, 3125, 3137, 3572, 3681, 3846
Zero-point energy: 315 kJ/mol
Entropy at 298.15 K (vibrations below 60 cm^-1 counted as 60): 432.3 J/(mol K)
Rotational constants (GHz): 1.552, 0.560, 0.460